Computed heats of reaction (gas phase, 298.15 K, ±0.6 kcal/mol)

reaction: type; heat of reaction (kcal/mol)
CCCC=CC(O)(CC)OC = CCCC=CC(=O)CC + methanol, CO: reverse of the addition of methanol to the carbonyl group; 5.9